Calculated geometry of CC(=O)c1c(C)ccnc1C, C9H11NO (isolated molecules, Å, at the energy minimum)

Rotational constants (GHz): 1.511, 1.140, 0.709

22
CC(=O)c1c(C)ccnc1C
C 0.05 0.84 -2.36
C 0.81 0.80 -1.05
O 1.89 1.36 -0.96
C 0.25 0.03 0.10
C -1.04 0.29 0.58
C -1.93 1.35 0.00
C -1.48 -0.46 1.67
C -0.64 -1.43 2.21
N 0.59 -1.68 1.75
C 1.03 -0.96 0.72
C 2.43 -1.27 0.25
H -0.70 0.05 -2.42
H -0.46 1.80 -2.45
H 0.76 0.76 -3.17
H -2.38 1.03 -0.93
H -1.38 2.27 -0.19
H -2.74 1.58 0.70
H -2.45 -0.29 2.10
H -0.96 -2.03 3.05
H 2.74 -2.21 0.70
H 3.11 -0.48 0.55
H 2.49 -1.35 -0.83